Calculated positions (Å) and forces (eV/Å, ±0.009), distorted molecules. Atoms in the order of the SMILES, hydrogens last

# CC/C=C/C=C/N

Energy above the relaxed shape: 8.24 eV

{"atoms": ["C", "C", "C", "C", "C", "C", "N", "H", "H", "H", "H", "H", "H", "H", "H", "H", "H", "H"],
 "positions": [[0.17, -3.39, 0.19], [-0.34, -1.95, 1.04], [0.47, -0.78, 0.57], [-0.03, 0.37, 0.23], [0.27, 1.53, -0.08], [-0.15, 2.74, -0.55], [0.42, 4.0, -0.87], [1.0, -3.28, 0.19], [-0.45, -4.14, 0.36], [-0.67, -2.95, -0.93], [0.06, -2.3, 2.15], [-1.46, -1.89, 1.1], [1.39, -1.05, 0.54], [-1.19, 0.54, 0.33], [1.5, 1.5, -0.15], [-1.24, 2.71, -0.54], [-0.13, 4.53, -1.72], [1.35, 3.73, -1.21]],
 "forces": [[-21.69, 5.98, -2.67], [1.28, -3.44, 2.22], [-5.76, -1.71, 1.06], [-9.58, -6.05, 2.68], [11.86, 11.26, -4.37], [-3.43, -1.11, 0.79], [-0.73, -0.53, -2.31], [18.59, 1.17, -0.94], [-1.23, -3.32, 1.49], [3.32, -1.35, 2.18], [-1.09, 1.33, -2.2], [1.21, 0.24, -0.3], [6.69, -0.98, -0.36], [0.83, -1.84, 0.18], [-1.79, 0.76, 0.1], [-0.3, 0.77, -0.28], [1.74, -2.05, 2.8], [0.06, 0.87, -0.05]]}

Bond to hydrogen, length, relaxed length, force on H away from its neighbour:
C1–H8 0.84 1.08 18.58
C1–H9 0.99 1.09 3.55
C1–H10 1.47 1.09 -3.97
C2–H11 1.23 1.10 -2.72
C2–H12 1.12 1.09 -1.21
C3–H13 0.96 1.09 6.70
C4–H14 1.18 1.08 -1.07
C5–H15 1.23 1.08 -1.81
C6–H16 1.09 1.08 0.28
N7–H17 1.14 1.01 -3.87
N7–H18 1.03 1.01 -0.16

# CP(C)[C@@](N)(O)Cc1ccc([N+](=O)[O-])cc1

Energy above the relaxed shape: 2.59 eV

{"atoms": ["C", "P", "C", "C", "N", "O", "C", "C", "C", "C", "C", "N", "O", "O", "C", "C", "H", "H", "H", "H", "H", "H", "H", "H", "H", "H", "H", "H", "H", "H", "H"],
 "positions": [[-0.14, -3.34, 1.68], [-1.0, -1.83, 2.33], [0.01, -1.54, 3.76], [-0.28, -0.53, 1.24], [-0.68, 0.7, 1.69], [1.22, -0.5, 1.28], [-0.63, -0.87, -0.31], [-0.23, 0.22, -1.25], [1.09, 0.44, -1.71], [1.4, 1.52, -2.49], [0.43, 2.38, -2.9], [0.72, 3.38, -3.73], [-0.1, 4.25, -4.1], [1.86, 3.57, -4.21], [-0.92, 2.22, -2.54], [-1.15, 1.21, -1.61], [-0.29, -4.23, 2.43], [0.91, -3.17, 1.51], [-0.6, -3.63, 0.75], [-0.32, -2.35, 4.65], [1.04, -1.65, 3.62], [-0.17, -0.63, 4.21], [-1.71, 0.71, 1.84], [-0.47, 1.48, 1.03], [1.39, -0.07, 1.97], [-1.65, -1.06, -0.38], [-0.04, -1.78, -0.55], [1.84, -0.27, -1.34], [2.41, 1.63, -2.9], [-1.66, 2.87, -2.78], [-2.32, 1.03, -1.25]],
 "forces": [[-0.59, -1.22, 1.64], [-0.59, -0.81, -0.5], [-1.51, -3.57, 2.99], [2.51, -1.78, -2.71], [-2.15, 3.28, 0.24], [-3.73, -5.44, -8.59], [2.77, -0.34, 1.25], [0.57, 1.52, -0.13], [-0.4, -1.55, 1.41], [1.69, -0.93, -0.33], [-2.96, -1.59, 1.3], [2.5, 6.27, -5.03], [-1.51, -1.33, 1.31], [0.27, -1.92, 1.23], [2.5, -1.91, 2.2], [-4.03, -1.09, 0.14], [0.26, 1.73, -1.3], [0.46, 0.09, 0.1], [-0.32, -0.26, -0.5], [0.82, 1.93, -2.39], [1.72, -0.32, -0.39], [-0.53, 2.09, 0.78], [1.14, 0.08, 0.01], [-0.13, -1.13, 0.76], [2.21, 5.27, 8.41], [-1.54, -0.37, -0.09], [-0.54, 0.48, 0.1], [-0.15, 0.45, -0.46], [-0.3, 0.18, 0.31], [-1.49, 1.57, -0.9], [3.07, 0.62, -0.86]]}

Bond to hydrogen, length, relaxed length, force on H away from its neighbour:
C1–H17 1.17 1.08 -2.18
C1–H18 1.08 1.09 0.45
C1–H19 1.08 1.09 0.64
C3–H20 1.25 1.10 -3.17
C3–H21 1.05 1.08 1.78
C3–H22 1.03 1.08 2.28
N5–H23 1.04 1.01 -1.13
N5–H24 1.04 1.02 -1.35
O6–H25 0.83 0.96 10.17
C7–H26 1.04 1.09 1.58
C7–H27 1.11 1.09 -0.70
C9–H28 1.10 1.08 -0.55
C10–H29 1.10 1.08 -0.37
C15–H30 1.01 1.08 2.31
C16–H31 1.24 1.08 -3.24

# OC[C@@H]1CSCS1

Energy above the relaxed shape: 0.15 eV

{"atoms": ["O", "C", "C", "C", "S", "C", "S", "H", "H", "H", "H", "H", "H", "H", "H"],
 "positions": [[0.37, -2.14, -0.43], [1.07, -1.36, 0.52], [0.61, 0.1, 0.53], [-0.86, 0.23, 0.9], [-1.47, 1.83, 0.35], [-0.78, 1.59, -1.29], [0.86, 0.84, -1.12], [0.47, -1.69, -1.28], [0.88, -1.8, 1.49], [2.06, -1.39, 0.35], [1.22, 0.66, 1.24], [-1.0, 0.17, 1.98], [-1.43, -0.57, 0.43], [-1.43, 0.96, -1.89], [-0.67, 2.56, -1.77]],
 "forces": [[-0.09, -0.05, -0.07], [-3.35, 0.14, 0.66], [-0.05, 0.0, 0.03], [0.0, 0.01, 0.02], [-0.01, 0.01, -0.01], [-0.01, 0.02, 0.0], [0.0, 0.01, -0.01], [0.0, 0.0, -0.01], [-0.07, 0.02, 0.01], [3.56, -0.13, -0.63], [-0.01, 0.01, 0.0], [0.0, 0.0, -0.01], [0.0, 0.0, 0.0], [0.0, -0.01, 0.0], [0.0, 0.0, 0.0]]}

Bond to hydrogen, length, relaxed length, force on H away from its neighbour:
O1–H8 0.97 0.97 0.01
C2–H9 1.08 1.08 0.01
C2–H10 1.00 1.10 3.62
C3–H11 1.09 1.09 0.00
C4–H12 1.09 1.09 -0.01
C4–H13 1.09 1.09 0.00
C6–H14 1.09 1.09 0.01
C6–H15 1.09 1.09 0.00